Distorted molecules, calculated positions (Å) and forces (kJ/mol/Å, ±0.9). Atoms in the order of the SMILES, hydrogens last

CC(C)[C@H](C=O)/C=C\c1cccs1

Energy above the relaxed shape: 440.1 kJ/mol

Positions:
C1 -1.834 -1.511 -1.931
C2 -1.688 -0.200 -1.428
C3 -1.156 0.758 -2.349
C4 -0.918 -0.222 -0.078
C5 -1.510 -1.188 0.971
O6 -0.953 -2.170 1.353
C7 -0.784 0.939 0.579
C8 0.170 1.642 1.257
C9 1.591 0.908 1.484
C10 1.878 -0.379 1.570
C11 3.268 -0.487 1.814
C12 4.149 0.769 1.674
S13 2.941 2.035 1.515
H14 -2.127 -2.329 -1.316
H15 -0.875 -1.920 -2.183
H16 -2.375 -1.525 -2.860
H17 -2.692 0.163 -0.925
H18 -1.760 0.884 -3.239
H19 -0.962 1.713 -1.773
H20 -0.041 0.518 -2.646
H21 0.020 -0.749 -0.205
H22 -2.505 -0.988 1.252
H23 -1.506 1.695 0.565
H24 0.249 2.606 1.528
H25 1.191 -1.030 1.610
H26 3.787 -1.289 1.947
H27 5.100 0.810 1.917

Forces:
C1 47.7 -298.1 -193.3
C2 -270.1 140.7 549.8
C3 360.6 247.6 -57.4
C4 82.9 -580.6 -147.7
C5 -2.3 6.5 -197.3
O6 77.5 -76.8 63.2
C7 159.2 781.0 330.4
C8 405.8 -711.3 -125.2
C9 -281.9 531.5 -89.9
C10 615.4 370.5 67.6
C11 114.3 643.4 -166.6
C12 -941.5 -346.4 -30.1
S13 44.2 -110.4 2.5
H14 -113.3 -8.5 93.6
H15 103.7 12.9 -55.0
H16 -52.2 -13.6 -31.2
H17 98.8 -28.0 -166.8
H18 2.5 24.4 -8.6
H19 -69.3 -55.4 -102.0
H20 -205.6 -6.5 22.8
H21 69.7 23.4 -47.8
H22 -162.7 53.3 76.9
H23 -239.6 38.9 -77.2
H24 -87.3 303.8 86.0
H25 -431.7 -498.8 28.4
H26 257.1 -496.4 85.3
H27 418.3 52.8 89.8

O=C1N[C@H](c2ccc([N+](=O)[O-])cc2)[C@H]1C(F)F

Energy above the relaxed shape: 540.0 kJ/mol

Positions:
O1 2.903 -3.138 -0.138
C2 1.963 -2.467 -0.245
N3 0.920 -2.156 -0.985
C4 0.065 -1.384 -0.048
C5 -0.400 -0.017 -0.305
C6 -1.414 0.541 0.418
C7 -1.754 1.930 0.165
C8 -1.147 2.517 -0.855
N9 -1.583 4.013 -1.109
O10 -2.427 4.308 -0.526
O11 -0.937 4.529 -2.267
C12 -0.151 1.917 -1.673
C13 0.243 0.641 -1.371
C14 1.266 -1.565 1.067
C15 1.090 -2.280 2.323
F16 0.487 -3.278 2.087
F17 0.331 -1.443 3.202
H18 0.663 -2.591 -1.750
H19 -0.849 -1.912 0.339
H20 -1.832 0.078 1.288
H21 -2.522 2.298 0.690
H22 0.361 2.554 -2.594
H23 1.026 0.075 -2.060
H24 1.834 -0.449 1.192
H25 1.894 -2.355 2.886

Forces:
O1 244.4 -208.9 -147.8
C2 -209.2 288.2 558.8
N3 -50.8 301.0 263.6
C4 25.5 -232.3 309.2
C5 134.2 -54.1 -153.5
C6 8.5 235.8 4.6
C7 160.2 -459.6 -14.1
C8 198.3 232.7 -240.2
N9 1312.1 -654.5 -1142.8
O10 -1091.5 622.7 707.9
O11 -263.6 -74.2 440.6
C12 108.5 241.0 -207.3
C13 88.8 -63.2 -149.6
C14 234.9 438.6 -394.6
C15 10.1 856.8 -14.8
F16 -490.2 -857.8 -75.4
F17 -44.1 -27.5 -29.8
H18 -157.6 -235.4 -466.7
H19 96.1 -31.4 -64.0
H20 -24.4 -44.0 7.2
H21 -236.2 172.4 177.6
H22 -160.5 -167.2 265.1
H23 -168.3 129.2 174.1
H24 -142.3 -306.5 -17.2
H25 417.0 -101.6 209.4

C=C(C)NC(=S)NCF

Energy above the relaxed shape: 825.6 kJ/mol

Positions:
C1 -1.895 -0.327 0.629
C2 -0.875 0.458 1.039
C3 -0.781 1.006 2.517
N4 -0.001 1.093 0.390
C5 0.853 0.646 -0.919
S6 1.750 1.714 -1.698
N7 0.576 -0.749 -1.359
C8 1.246 -1.239 -2.068
F9 2.551 -1.596 -1.805
H10 -1.830 -0.766 -0.542
H11 -2.441 -0.820 1.298
H12 -0.715 1.908 2.709
H13 0.027 0.369 2.881
H14 -1.598 0.536 3.024
H15 0.706 2.041 0.563
H16 -0.061 -1.147 -0.733
H17 1.723 -0.507 -3.148
H18 0.795 -2.038 -2.602

Forces:
C1 315.6 -12.0 -566.4
C2 -388.0 54.0 481.7
C3 -107.1 -1111.8 -218.6
N4 976.5 427.3 -782.1
C5 -331.0 -78.1 201.2
S6 24.8 6.2 27.1
N7 -1381.9 1588.5 1856.8
C8 1596.0 -968.1 -2275.1
F9 178.0 -115.7 199.9
H10 -65.9 129.8 325.6
H11 -220.0 -175.2 229.7
H12 80.4 831.4 110.7
H13 51.9 74.6 31.5
H14 -85.6 25.5 49.4
H15 -316.1 -328.2 41.8
H16 -105.3 -103.0 81.8
H17 -216.2 -110.1 236.9
H18 -6.2 -135.1 -32.0

C/N=C\S(C)(=O)=O

Energy above the relaxed shape: 68.6 kJ/mol

Positions:
C1 -1.605 -0.201 1.132
N2 -1.723 -0.104 -0.278
C3 -0.781 -0.270 -1.034
S4 0.863 -0.617 -0.730
C5 1.489 0.912 -0.059
O6 1.053 -1.621 0.316
O7 1.515 -0.837 -2.018
H8 -1.836 0.836 1.454
H9 -0.583 -0.509 1.426
H10 -2.454 -0.920 1.502
H11 -0.966 -0.278 -2.191
H12 0.986 1.202 0.835
H13 1.343 1.719 -0.740
H14 2.614 0.736 0.162

Forces:
C1 -84.1 -21.6 119.6
N2 -239.5 1.4 83.3
C3 -32.0 -36.9 -490.2
S4 409.8 -132.8 57.7
C5 188.7 -57.1 19.7
O6 -64.9 90.9 -100.0
O7 -107.0 39.4 126.6
H8 6.5 -72.6 43.0
H9 -81.5 -2.6 41.2
H10 173.3 134.9 -47.8
H11 41.2 22.4 196.8
H12 -36.0 -25.0 79.4
H13 14.3 37.4 -81.8
H14 -188.9 22.2 -47.4